Computed conformers (gas phase, atoms numbered as in the SMILES, hydrogens last, machine-learned potential, ±0.1 kcal/mol):

**CC(C)(N)c1nc(C(=O)N(C#N)[C@H]2NCC[C@H]3O[C@]32CN)ns1**

{"conformer": "1", "shape": "C1-C2-N4-H30 83°; C1-C2-C5-N6 -46°; N6-C7-C8-O9 128°; C7-C8-N10-C11 -9°; C8-N10-C13-N14 130°", "delta_e_kcal_per_mol": 0.00}
{"conformer": "2", "shape": "C1-C2-N4-H30 81°; C1-C2-C5-N6 -44°; N6-C7-C8-O9 -47°; C7-C8-N10-C11 -18°; C8-N10-C13-N14 117°", "delta_e_kcal_per_mol": 0.44}
{"conformer": "3", "shape": "C1-C2-N4-H30 177°; C1-C2-C5-N6 -56°; N6-C7-C8-O9 130°; C7-C8-N10-C11 -9°; C8-N10-C13-N14 133°; hydrogen bond N21-H···O9 2.28 Å", "delta_e_kcal_per_mol": 1.53}
{"conformer": "4", "shape": "C1-C2-N4-H30 -60°; C1-C2-C5-N6 162°; N6-C7-C8-O9 -134°; C7-C8-N10-C11 9°; C8-N10-C13-N14 137°", "delta_e_kcal_per_mol": 2.18}
{"conformer": "5", "shape": "C1-C2-N4-H30 -175°; C1-C2-C5-N6 173°; N6-C7-C8-O9 -45°; C7-C8-N10-C11 -12°; C8-N10-C13-N14 127°", "delta_e_kcal_per_mol": 3.96}

**CC(C)(N)c1nc(C(=O)N(C#N)[C@H]2NCC[C@@H]3O[C@]32CN)ns1**

{"conformer": "1", "shape": "C1-C2-N4-H30 -177°; C1-C2-C5-N6 57°; N6-C7-C8-O9 -140°; C7-C8-N10-C11 5°; C8-N10-C13-N14 173°; N10 on C13 axial; O18 on C17 equatorial; O18 on C19 equatorial; C20 on C19 axial", "delta_e_kcal_per_mol": 0.00}
{"conformer": "2", "shape": "C1-C2-N4-H30 -178°; C1-C2-C5-N6 58°; N6-C7-C8-O9 -33°; C7-C8-N10-C11 173°; C8-N10-C13-N14 -162°; N10 on C13 axial; O18 on C17 equatorial; O18 on C19 equatorial; C20 on C19 axial", "delta_e_kcal_per_mol": 0.35}
{"conformer": "3", "shape": "C1-C2-N4-H30 -67°; C1-C2-C5-N6 -170°; N6-C7-C8-O9 -31°; C7-C8-N10-C11 -20°; C8-N10-C13-N14 176°; N10 on C13 axial; O18 on C17 equatorial; O18 on C19 equatorial; C20 on C19 axial", "delta_e_kcal_per_mol": 0.79}
{"conformer": "4", "shape": "C1-C2-N4-H30 175°; C1-C2-C5-N6 -138°; N6-C7-C8-O9 149°; C7-C8-N10-C11 173°; C8-N10-C13-N14 -161°; N10 on C13 axial; O18 on C17 equatorial; O18 on C19 equatorial; C20 on C19 axial", "delta_e_kcal_per_mol": 0.98}
{"conformer": "5", "shape": "C1-C2-N4-H30 -176°; C1-C2-C5-N6 122°; N6-C7-C8-O9 -145°; C7-C8-N10-C11 9°; C8-N10-C13-N14 172°", "delta_e_kcal_per_mol": 1.23}